Relaxed molecules, calculated positions (Å). Atoms in the order of the SMILES, hydrogens last

FC(F)(F)O[C@@H]1N[C@H]1c1ccc(Cl)cc1

Aromatic bonds: C9:C10, C9:C15, C10:C11, C11:C12, C12:C14, C14:C15

atom  x (Å)  y (Å)  z (Å)
F1    3.37   -1.71  -0.46
C2    3.43   -0.42  -0.80
F3    3.24   0.28   0.32
F4    4.64   -0.16  -1.26
O5    2.54   -0.10  -1.76
C6    1.19   -0.38  -1.44
N7    0.24   0.35   -2.22
C8    0.41   0.69   -0.79
C9    -0.72  0.38   0.12
C10   -0.67  0.80   1.45
C11   -1.70  0.51   2.33
C12   -2.79  -0.21  1.88
Cl13  -4.08  -0.58  2.97
C14   -2.87  -0.64  0.56
C15   -1.83  -0.34  -0.31
H16   0.99   -1.43  -1.28
H17   0.72   1.03   -2.80
H18   0.98   1.58   -0.55
H19   0.19   1.37   1.80
H20   -1.66  0.84   3.36
H21   -3.73  -1.20  0.22
H22   -1.88  -0.65  -1.35

CC(C)CO[SiH2]CCO

atom  x (Å)  y (Å)  z (Å)
C1    -0.77  0.74   2.18
C2    -1.28  -0.61  1.69
C3    -1.59  -1.54  2.86
C4    -0.28  -1.28  0.77
O5    -0.08  -0.47  -0.38
Si6   1.02   -0.87  -1.53
C7    0.95   0.46   -2.83
C8    1.22   1.85   -2.29
O9    1.18   2.76   -3.39
H10   -0.53  1.39   1.34
H11   0.14   0.60   2.77
H12   -1.50  1.24   2.80
H13   -2.20  -0.45  1.11
H14   -0.69  -1.73  3.45
H15   -2.33  -1.08  3.53
H16   -1.99  -2.49  2.52
H17   0.67   -1.42  1.30
H18   -0.65  -2.26  0.47
H19   0.70   -2.19  -2.12
H20   2.37   -0.96  -0.92
H21   1.69   0.23   -3.60
H22   -0.03  0.44   -3.31
H23   0.47   2.11   -1.55
H24   2.20   1.89   -1.81
H25   1.31   3.65   -3.05

CO[C@@H]1C[C@H]1[C@H]1CO1

atom  x (Å)  y (Å)  z (Å)
C1    1.99   -0.96  -2.07
O2    1.00   -1.38  -1.15
C3    0.24   -0.32  -0.70
C4    0.78   0.53   0.42
C5    -0.33  -0.46  0.67
C6    -1.71  0.02   0.94
C7    -1.98  1.10   1.89
O8    -2.02  1.34   0.47
H9    1.53   -0.52  -2.97
H10   2.65   -0.21  -1.62
H11   2.57   -1.83  -2.35
H12   -0.36  0.18   -1.45
H13   1.76   0.27   0.80
H14   0.52   1.58   0.42
H15   -0.05  -1.37  1.18
H16   -2.51  -0.69  0.75
H17   -2.94  1.16   2.38
H18   -1.14  1.56   2.40

CP(C)[C@@H]1C[C@H]1/C=C\c1cccs1

Double bond: C7=C8
Aromatic bonds: C9:C10, C9:S13, C10:C11, C11:C12, C12:S13

atom  x (Å)  y (Å)  z (Å)
C1    -0.85  0.98   3.94
P2    -0.76  -0.11  2.47
C3    1.06   -0.37  2.41
C4    -0.91  1.13   1.16
C5    -2.25  1.38   0.52
C6    -1.20  0.64   -0.25
C7    -0.53  1.31   -1.38
C8    0.25   0.76   -2.32
C9    0.68   -0.62  -2.49
C10   1.39   -1.08  -3.57
C11   1.72   -2.45  -3.49
C12   1.26   -3.03  -2.34
S13   0.42   -1.90  -1.36
H14   -0.64  0.40   4.84
H15   -1.86  1.38   4.03
H16   -0.15  1.81   3.88
H17   1.36   -1.00  3.24
H18   1.32   -0.89  1.48
H19   1.60   0.57   2.46
H20   -0.24  1.99   1.21
H21   -2.47  2.39   0.21
H22   -3.09  0.81   0.89
H23   -1.36  -0.43  -0.34
H24   -0.68  2.39   -1.43
H25   0.65   1.42   -3.08
H26   1.67   -0.43  -4.39
H27   2.27   -2.99  -4.25
H28   1.36   -4.05  -2.02